Computed bonds broken and formed (gas phase, 298.15 K, bond dissociation enthalpies in kJ/mol, machine-learned potential, ±2 kJ/mol)

CCC(C)C(=O)OC + CCl (chloromethane) → C (methane) + CCC(C)(Cl)C(=O)OC: ΔH -19.4 kJ/mol
  broken: H-C in CCC(C)C(=O)OC 381.0, C-Cl in CCl (chloromethane) 349.7
  formed: H-C in C (methane) 438.0, C-Cl in CCC(C)(Cl)C(=O)OC 312.1

COC(=O)COC(=O)c1cccc(C(N)=O)c1 + S (hydrogen sulfide) → COC(=O)COC(=O)c1cccc(S)c1 + NC=O (formamide): ΔH 43.2 kJ/mol
  broken: C-C in COC(=O)COC(=O)c1cccc(C(N)=O)c1 422.8, S-H in S (hydrogen sulfide) 380.5
  formed: C-S in COC(=O)COC(=O)c1cccc(S)c1 367.5, C-H in NC=O (formamide) 392.6